# Conformers, computed (gas phase, atoms numbered as in the SMILES, hydrogens last, machine-learned potential, ±0.4 kJ/mol)

## O=C[C@H](/C=C\[C@@H]1CO1)C(F)F

| conformer | shape | ΔE (kJ/mol) |
| --- | --- | --- |
| 1 | O1-C2-C3-C4 136°; C2-C3-C4-C5 76°; C4-C5-C6-C7 68°; C2-C3-C9-F10 -169° | 0.0 |
| 2 | O1-C2-C3-C4 -8°; C2-C3-C4-C5 146°; C4-C5-C6-C7 97°; C2-C3-C9-F10 60° | 0.0 |
| 3 | O1-C2-C3-C4 -117°; C2-C3-C4-C5 74°; C4-C5-C6-C7 -147°; C2-C3-C9-F10 178° | 3.2 |
| 4 | O1-C2-C3-C4 -109°; C2-C3-C4-C5 140°; C4-C5-C6-C7 101°; C2-C3-C9-F10 65° | 4.8 |

## O=C[C@H](/C=C/[C@H]1CO1)OC(F)(F)F

| conformer | shape | ΔE (kJ/mol) |
| --- | --- | --- |
| 1 | O1-C2-C3-C4 -74°; C2-C3-C4-C5 -122°; C4-C5-C6-C7 151°; C2-C3-O9-C10 -88°; C3-O9-C10-F11 174° | 0.0 |
| 2 | O1-C2-C3-C4 -82°; C2-C3-C4-C5 -116°; C4-C5-C6-C7 -70°; C2-C3-O9-C10 -85°; C3-O9-C10-F11 55° | 0.5 |
| 3 | O1-C2-C3-C4 -88°; C2-C3-C4-C5 107°; C4-C5-C6-C7 -70°; C2-C3-O9-C10 -84°; C3-O9-C10-F11 175° | 4.8 |
| 4 | O1-C2-C3-C4 -83°; C2-C3-C4-C5 27°; C4-C5-C6-C7 -70°; C2-C3-O9-C10 -85°; C3-O9-C10-F11 175° | 5.1 |

## O=C[C@H](/C=C\[C@H]1CO1)OC(F)(F)F

| conformer | shape | ΔE (kJ/mol) |
| --- | --- | --- |
| 1 | O1-C2-C3-C4 -31°; C2-C3-C4-C5 90°; C4-C5-C6-C7 -77°; C2-C3-O9-C10 -143°; C3-O9-C10-F11 -59° | 0.0 |
| 2 | O1-C2-C3-C4 113°; C2-C3-C4-C5 91°; C4-C5-C6-C7 -90°; C2-C3-O9-C10 -97°; C3-O9-C10-F11 -66° | 5.2 |
| 3 | O1-C2-C3-C4 -84°; C2-C3-C4-C5 88°; C4-C5-C6-C7 74°; C2-C3-O9-C10 -85°; C3-O9-C10-F11 175° | 9.6 |
| 4 | O1-C2-C3-C4 -85°; C2-C3-C4-C5 89°; C4-C5-C6-C7 83°; C2-C3-O9-C10 -84°; C3-O9-C10-F11 55° | 9.7 |

## O=C[C@H](/C=C/[C@H]1CO1)[N+](=O)[O-]

| conformer | shape | ΔE (kJ/mol) |
| --- | --- | --- |
| 1 | O1-C2-C3-C4 -95°; C2-C3-C4-C5 110°; C4-C5-C6-C7 149°; C2-C3-N9-O10 62° | 0.0 |
| 2 | O1-C2-C3-C4 -101°; C2-C3-C4-C5 115°; C4-C5-C6-C7 -69°; C2-C3-N9-O10 -122° | 0.4 |
| 3 | O1-C2-C3-C4 -87°; C2-C3-C4-C5 -112°; C4-C5-C6-C7 -71°; C2-C3-N9-O10 44° | 2.5 |
| 4 | O1-C2-C3-C4 -23°; C2-C3-C4-C5 130°; C4-C5-C6-C7 -67°; C2-C3-N9-O10 110° | 2.8 |
| 5 | O1-C2-C3-C4 -39°; C2-C3-C4-C5 128°; C4-C5-C6-C7 -70°; C2-C3-N9-O10 51° | 3.4 |